Computed conformers (gas phase, atoms numbered as in the SMILES, hydrogens last, machine-learned potential, ±0.4 kJ/mol)

CCOc1cc(C#N)cc(/C=C/n2nnc(COC)n2)c1

{"conformer": "1", "shape": "C1-C2-O3-C4 180°; C2-O3-C4-C5 -179°; C9-C10-C11-C12 -170°; C11-C12-N13-N14 -178°; N15-C16-C17-O18 -80°", "delta_e_kj_per_mol": 0.0}
{"conformer": "2", "shape": "C1-C2-O3-C4 -179°; C2-O3-C4-C5 -1°; C9-C10-C11-C12 6°; C11-C12-N13-N14 -180°; N15-C16-C17-O18 -90°", "delta_e_kj_per_mol": 0.3}
{"conformer": "3", "shape": "C1-C2-O3-C4 -180°; C2-O3-C4-C5 -180°; C9-C10-C11-C12 -16°; C11-C12-N13-N14 178°; N15-C16-C17-O18 -91°", "delta_e_kj_per_mol": 1.4}
{"conformer": "4", "shape": "C1-C2-O3-C4 180°; C2-O3-C4-C5 1°; C9-C10-C11-C12 -10°; C11-C12-N13-N14 0°; N15-C16-C17-O18 -86°", "delta_e_kj_per_mol": 1.9}
{"conformer": "5", "shape": "C1-C2-O3-C4 180°; C2-O3-C4-C5 -180°; C9-C10-C11-C12 171°; C11-C12-N13-N14 177°; N15-C16-C17-O18 -146°", "delta_e_kj_per_mol": 3.9}

CCOc1cc(C#N)cc(/C=C\n2nnc(COC)n2)c1

{"conformer": "1", "shape": "C1-C2-O3-C4 -179°; C2-O3-C4-C5 0°; C9-C10-C11-C12 -42°; C11-C12-N13-N14 153°; N15-C16-C17-O18 -118°", "delta_e_kj_per_mol": 0.0}
{"conformer": "2", "shape": "C1-C2-O3-C4 -179°; C2-O3-C4-C5 -1°; C9-C10-C11-C12 139°; C11-C12-N13-N14 152°; N15-C16-C17-O18 -104°", "delta_e_kj_per_mol": 0.8}
{"conformer": "3", "shape": "C1-C2-O3-C4 -179°; C2-O3-C4-C5 -2°; C9-C10-C11-C12 47°; C11-C12-N13-N14 -171°; N15-C16-C17-O18 -91°", "delta_e_kj_per_mol": 5.0}
{"conformer": "4", "shape": "C1-C2-O3-C4 -77°; C2-O3-C4-C5 176°; C9-C10-C11-C12 -122°; C11-C12-N13-N14 170°; N15-C16-C17-O18 -109°", "delta_e_kj_per_mol": 6.0}

CCOc1cc(/C(=N\c2nccnn2)NC)c2ncccc2c1

{"conformer": "1", "shape": "C1-C2-O3-C4 177°; C2-O3-C4-C5 3°; C5-C6-C7-N8 -41°; C7-N8-C9-N10 -63°; C6-C7-N15-C16 175°; hydrogen bond N15-H···N18 2.13 Å", "delta_e_kj_per_mol": 0.0}
{"conformer": "2", "shape": "C1-C2-O3-C4 79°; C2-O3-C4-C5 -176°; C5-C6-C7-N8 42°; C7-N8-C9-N10 -134°; C6-C7-N15-C16 -174°; hydrogen bond N15-H···N18 2.15 Å", "delta_e_kj_per_mol": 3.4}
{"conformer": "3", "shape": "C1-C2-O3-C4 -79°; C2-O3-C4-C5 -2°; C5-C6-C7-N8 -39°; C7-N8-C9-N10 -65°; C6-C7-N15-C16 175°; hydrogen bond N15-H···N18 2.10 Å", "delta_e_kj_per_mol": 3.5}
{"conformer": "4", "shape": "C1-C2-O3-C4 -79°; C2-O3-C4-C5 177°; C5-C6-C7-N8 -44°; C7-N8-C9-N10 -55°; C6-C7-N15-C16 175°; hydrogen bond N15-H···N18 2.18 Å", "delta_e_kj_per_mol": 6.1}

CCOc1cc(C(=O)N[C@H]2CC[C@H]3C[C@H](OCC)S[C@H]3C2)no1

{"conformer": "1", "shape": "C1-C2-O3-C4 80°; C2-O3-C4-C5 3°; C5-C6-C7-O8 -1°; C6-C7-N9-C10 -179°; C7-N9-C10-C11 77°; N9 on C10 equatorial; C14 on C13 axial; S19 on C20 equatorial", "delta_e_kj_per_mol": 0.0}
{"conformer": "2", "shape": "C1-C2-O3-C4 74°; C2-O3-C4-C5 -169°; C5-C6-C7-O8 -1°; C6-C7-N9-C10 -180°; C7-N9-C10-C11 78°; N9 on C10 equatorial; C14 on C13 axial; S19 on C20 equatorial", "delta_e_kj_per_mol": 8.0}
{"conformer": "3", "shape": "C1-C2-O3-C4 -80°; C2-O3-C4-C5 -4°; C5-C6-C7-O8 -4°; C6-C7-N9-C10 176°; C7-N9-C10-C11 143°; N9 on C10 equatorial; C14 on C13 axial; S19 on C20 equatorial", "delta_e_kj_per_mol": 12.0}
{"conformer": "4", "shape": "C1-C2-O3-C4 80°; C2-O3-C4-C5 4°; C5-C6-C7-O8 3°; C6-C7-N9-C10 -179°; C7-N9-C10-C11 78°", "delta_e_kj_per_mol": 18.3}
{"conformer": "5", "shape": "C1-C2-O3-C4 -80°; C2-O3-C4-C5 -3°; C5-C6-C7-O8 -3°; C6-C7-N9-C10 176°; C7-N9-C10-C11 147°", "delta_e_kj_per_mol": 21.6}

CCOc1cc(C(=O)N[C@H]2CC[C@H]3C[C@@H](OCC)S[C@H]3C2)no1

{"conformer": "1", "shape": "C1-C2-O3-C4 178°; C2-O3-C4-C5 -1°; C5-C6-C7-O8 -1°; C6-C7-N9-C10 -180°; C7-N9-C10-C11 -60°", "delta_e_kj_per_mol": 0.0}
{"conformer": "2", "shape": "C1-C2-O3-C4 -80°; C2-O3-C4-C5 -2°; C5-C6-C7-O8 4°; C6-C7-N9-C10 -178°; C7-N9-C10-C11 -59°", "delta_e_kj_per_mol": 3.1}
{"conformer": "3", "shape": "C1-C2-O3-C4 180°; C2-O3-C4-C5 177°; C5-C6-C7-O8 0°; C6-C7-N9-C10 -177°; C7-N9-C10-C11 -61°", "delta_e_kj_per_mol": 3.8}
{"conformer": "4", "shape": "C1-C2-O3-C4 80°; C2-O3-C4-C5 4°; C5-C6-C7-O8 2°; C6-C7-N9-C10 -180°; C7-N9-C10-C11 78°", "delta_e_kj_per_mol": 7.4}
{"conformer": "5", "shape": "C1-C2-O3-C4 -79°; C2-O3-C4-C5 -3°; C5-C6-C7-O8 1°; C6-C7-N9-C10 -177°; C7-N9-C10-C11 80°", "delta_e_kj_per_mol": 14.9}

CCOc1cc(C(=O)Nc2cncnn2)ccc1SCS(C)(=O)=O

{"conformer": "1", "shape": "C1-C2-O3-C4 -74°; C2-O3-C4-C5 -11°; C5-C6-C7-O8 -20°; C6-C7-N9-C10 -180°; C7-N9-C10-C11 -8°", "delta_e_kj_per_mol": 0.0}
{"conformer": "2", "shape": "C1-C2-O3-C4 178°; C2-O3-C4-C5 4°; C5-C6-C7-O8 153°; C6-C7-N9-C10 180°; C7-N9-C10-C11 -8°", "delta_e_kj_per_mol": 5.4}
{"conformer": "3", "shape": "C1-C2-O3-C4 177°; C2-O3-C4-C5 4°; C5-C6-C7-O8 -15°; C6-C7-N9-C10 179°; C7-N9-C10-C11 -2°", "delta_e_kj_per_mol": 5.7}
{"conformer": "4", "shape": "C1-C2-O3-C4 78°; C2-O3-C4-C5 4°; C5-C6-C7-O8 -154°; C6-C7-N9-C10 180°; C7-N9-C10-C11 8°", "delta_e_kj_per_mol": 5.7}
{"conformer": "5", "shape": "C1-C2-O3-C4 -89°; C2-O3-C4-C5 13°; C5-C6-C7-O8 -155°; C6-C7-N9-C10 -180°; C7-N9-C10-C11 8°", "delta_e_kj_per_mol": 8.8}